Proton affinities, calculated (isolated molecules, 298.15 K, from a machine-learned potential, ±2 kJ/mol)

O=Cc1cccc(C2CC2)n1:

ion formed: atom | proton affinity (kJ/mol)
O=Cc1cccc(C2CC2)[nH+]1: N | 942.3
[OH+]=Cc1cccc(C2CC2)n1: O | 864.3

O=Cc1cccc(C=O)n1:

O=Cc1cccc(C=O)[nH+]1: N | 888.6
O=Cc1cccc(C=[OH+])n1: O | 814.1

O=Cc1cccc(CO)n1:

O=Cc1cccc(CO)[nH+]1: N | 934.3
OCc1cccc(C=[OH+])n1: O | 842.1

O=Cc1cccc(Cc2ccccc2)n1:

O=Cc1cccc(Cc2ccccc2)[nH+]1: N | 951.7
[OH+]=Cc1cccc(Cc2ccccc2)n1: O | 862.1